# Computed vibrations of CCCC(=O)OCCC#N, C7H11NO2 (gas phase, harmonic)

Frequencies (harmonic, cm-1): 22, 49, 63, 116, 142, 166, 201, 268, 313, 337, 368, 398, 480, 565, 606, 662, 788, 838, 861, 886, 902, 929, 1024, 1062, 1078, 1104, 1111, 1141, 1213, 1256, 1263, 1305, 1311, 1372, 1382, 1404, 1421, 1432, 1466, 1477, 1493, 1497, 1509, 1517, 1794, 2302, 3040, 3048, 3056, 3073, 3090, 3091, 3100, 3118, 3126, 3128, 3156
Zero-point energy: 4.769 eV
Entropy at 298.15 K (vibrations below 60 cm^-1 counted as 60): 438.0 J/(mol K)
Rotational constants (GHz): 2.169, 0.722, 0.640